**Torsional profiles (calculated, gas phase, the rest relaxed at each angle, atoms numbered as in the SMILES, hydrogens last, ±0.1 kcal/mol)**

FC(F)(F)On1cccc1:

C2-O5-N6-C7 angle (degrees)  energy (kcal/mol)
0                            6.4
30                           4.9
60                           1.7
90                           0.0
120                          0.7
150                          3.8
180                          6.4
210                          3.8
240                          0.7
270                          0.0
300                          1.7
330                          4.9

NC(=O)C1CCC1:

N1-C2-C4-C5 angle (degrees)  energy (kcal/mol)
0                            1.3
30                           0.9
60                           0.6
90                           0.3
120                          0.0
150                          0.1
180                          0.4
210                          0.1
240                          0.0
270                          0.3
300                          0.6
330                          0.9

NC(=O)c1ccc[nH]1:

N1-C2-C4-C5 angle (degrees)  energy (kcal/mol)
0                            0.0
30                           1.2
60                           5.0
90                           9.6
120                          7.8
150                          5.1
180                          6.3
210                          5.1
240                          7.8
270                          9.6
300                          5.0
330                          1.2